## Acidities, calculated (isolated molecules, 298.15 K, ±2 kJ/mol)

### CCNC(=O)C(C)N(C)C

ion formed            atom  deprotonation enthalpy (kJ/mol)
CC[N-]C(=O)C(C)N(C)C  N     1504.1
CCNC(=O)[C-](C)N(C)C  C     1574.8

### CCc1cnccc1C(C)=O

ion formed             atom  deprotonation enthalpy (kJ/mol)
[CH2-]C(=O)c1ccncc1CC  C     1481.8

### O=C(O)CC(Cl)CCCc1ccccc1

ion formed                  atom  deprotonation enthalpy (kJ/mol)
O=C([O-])CC(Cl)CCCc1ccccc1  O     1390.1

### CC(C)(C)CC(=O)OC(=O)CN

ion formed                  atom  deprotonation enthalpy (kJ/mol)
CC(C)(C)[CH-]C(=O)OC(=O)CN  C     1461.6
CC(C)(C)CC(=O)OC(=O)[CH-]N  C     1489.7
CC(C)(C)CC(=O)OC(=O)C[NH-]  N     1567.2